Bond strengths (computed, gas phase, 298.15 K, ±0.5 kcal/mol)

FC1CCC1

bond: radicals formed | bond dissociation enthalpy (kcal/mol)
- C-F: [F] + [CH]1CCC1 | 116.7
- C-H: F[C]1CCC1 + [H] | 99.8
- C-H: FC1[CH]CC1 + [H] | 101.4
- C-H: FC1C[CH]C1 + [H] | 100.8

FC1CCC1c1ccccc1

- C-F: [F] + [CH]1CCC1c1ccccc1 | 117.0
- C-C: FC1[CH]CC1 + [c]1ccccc1 | 105.0
- C-H: F[C]1CCC1c1ccccc1 + [H] | 100.3
- C-H: FC1[CH]CC1c1ccccc1 + [H] | 101.8
- C-H: FC1C[CH]C1c1ccccc1 + [H] | 101.2
- C-H: FC1CC[C]1c1ccccc1 + [H] | 88.3
- C-H: FC1CCC1c1[c]cccc1 + [H] | 112.2
- C-H: FC1CCC1c1c[c]ccc1 + [H] | 112.5
- C-H: FC1CCC1c1cc[c]cc1 + [H] | 112.9